## Calculated conformers of C#CC/C=C(/O)CB(O)O (gas phase, atoms numbered as in the SMILES, hydrogens last, machine-learned potential, ±0.1 kcal/mol)

conformer	shape	ΔE (kcal/mol)
1	C2-C3-C4-C5 -121°; C4-C5-O6-H15 -2°; C4-C5-C7-B8 -120°; C5-C7-B8-O9 -33°; C7-B8-O9-H18 1°	0.00
2	C2-C3-C4-C5 75°; C4-C5-O6-H15 170°; C4-C5-C7-B8 -108°; C5-C7-B8-O9 -94°; C7-B8-O9-H18 175°	0.51
3	C2-C3-C4-C5 -78°; C4-C5-O6-H15 -174°; C4-C5-C7-B8 -86°; C5-C7-B8-O9 -164°; C7-B8-O9-H18 -178°	3.02
4	C2-C3-C4-C5 -79°; C4-C5-O6-H15 -150°; C4-C5-C7-B8 121°; C5-C7-B8-O9 -140°; C7-B8-O9-H18 -178°; hydrogen bond O6-H···O10 2.01 Å	5.84